Deprotonation enthalpies, calculated (gas phase, 298.15 K, machine-learned potential, ±2 kJ/mol)

N#CCCOC(=O)C=CC(=O)O:

| ion formed | atom | deprotonation enthalpy (kJ/mol) |
| --- | --- | --- |
| N#CCCOC(=O)C=CC(=O)[O-] | O | 1385.6 |

N#CCOC(=O)C=CC1CO1:

| ion formed | atom | deprotonation enthalpy (kJ/mol) |
| --- | --- | --- |
| N#C[CH-]OC(=O)C=CC1CO1 | C | 1506.2 |